**Enthalpies of isomers (calculated, gas phase, 298.15 K, ±0.3 kcal/mol)**

C5H5ClS

isomer	relative enthalpy (kcal/mol)
ClCc1cccs1	0.0
Cc1ccc(Cl)s1	1.0
C#CC(=S)CCCl	48.5

C11H14O2S

isomer	relative enthalpy (kcal/mol)
CC(=O)O[C@@H]1CC[C@H](c2cccs2)C1	0.6
CC(=O)O[C@@H]1CC[C@@H](c2cccs2)C1	0.0